Enthalpies of isomers (computed, gas phase, 298.15 K, from a machine-learned potential, ±0.3 kcal/mol)

**C16H30N2O2S**

isomer	ΔH relative to the lowest isomer listed (kcal/mol)
O=S(=O)(NC1CCCCC1)[C@H]1CCN[C@H]2CCCCC[C@H]12	0.0
O=S(=O)(NC1CCCCC1)[C@H]1CCN[C@@H]2CCCCC[C@H]21	1.2
O=S(=O)(NC1CCCCC1)[C@H]1CCN[C@@H]2CCCCC[C@@H]21	2.4
O=S(=O)(NC1CCCCC1)[C@H]1CCN[C@H]2CCCCC[C@@H]12	4.9

**C9H12F3N3O2**

isomer	ΔH relative to the lowest isomer listed (kcal/mol)
FC(F)(F)O[C@@H]1CC[C@H](Cc2nnno2)CC1	0.0
FC(F)(F)O[C@@H]1CC[C@@H](Cc2nnno2)CC1	0.0